Vibrations (computed, isolated molecules, harmonic)

**OCC[C@]1(Cl)CC[C@@H]2C[C@H](NCS)[C@@H]2C1, C11H20ClNOS**

Vibrational wavenumbers, cm⁻¹: 41, 48, 73, 78, 102, 131, 160, 180, 198, 228, 231, 251, 272, 301, 340, 366, 368, 377, 442, 463, 489, 522, 540, 582, 612, 644, 651, 717, 748, 782, 817, 867, 879, 898, 916, 933, 967, 971, 979, 1010, 1028, 1061, 1064, 1094, 1108, 1115, 1134, 1141, 1149, 1170, 1198, 1207, 1218, 1238, 1243, 1256, 1270, 1282, 1288, 1290, 1316, 1329, 1331, 1354, 1370, 1382, 1392, 1396, 1404, 1411, 1456, 1463, 1469, 1472, 1483, 1492, 1504, 1520, 1530, 2707, 3017, 3019, 3022, 3034, 3037, 3046, 3053, 3058, 3065, 3076, 3076, 3081, 3087, 3092, 3120, 3128, 3137, 3542, 3856
Zero-point energy: 795.9 kJ/mol
Entropy at 298.15 K (vibrations below 60 cm^-1 counted as 60): 531.9 J/(mol K)
Rotational constants (GHz): 0.572, 0.368, 0.278

**N#C[C@H](CF)C[N+](=O)[O-], C4H5FN2O2**

Vibrational wavenumbers, cm⁻¹: 32, 66, 102, 136, 197, 238, 321, 395, 443, 543, 602, 667, 724, 839, 927, 962, 981, 1066, 1131, 1158, 1238, 1274, 1302, 1358, 1390, 1407, 1426, 1480, 1526, 1622, 2300, 3084, 3095, 3108, 3147, 3180
Zero-point energy: 260.0 kJ/mol
Entropy at 298.15 K (vibrations below 60 cm^-1 counted as 60): 395.0 J/(mol K)
Rotational constants (GHz): 2.636, 1.051, 0.918

**C#C[C@H](NC)C(=O)Nc1cc(C(=O)Nc2ccsn2)c[nH]1, C13H13N5O2S**

Vibrational wavenumbers, cm⁻¹: 16, 25, 38, 44, 55, 71, 80, 96, 106, 146, 175, 183, 198, 206, 260, 290, 302, 321, 343, 349, 361, 403, 454, 478, 511, 537, 544, 600, 618, 638, 646, 659, 669, 691, 698, 705, 716, 738, 749, 766, 773, 827, 836, 839, 849, 853, 897, 917, 952, 960, 991, 1010, 1025, 1047, 1085, 1130, 1139, 1142, 1170, 1202, 1216, 1227, 1275, 1278, 1308, 1335, 1348, 1389, 1430, 1461, 1462, 1476, 1494, 1500, 1503, 1519, 1529, 1591, 1595, 1661, 1738, 1740, 2174, 3016, 3036, 3098, 3139, 3241, 3246, 3281, 3288, 3461, 3503, 3556, 3595, 3642
Zero-point energy: 672.8 kJ/mol
Entropy at 298.15 K (vibrations below 60 cm^-1 counted as 60): 617.9 J/(mol K)
Rotational constants (GHz): 0.784, 0.087, 0.079

**NCS[C@H]1C[C@@H]2CCC[C@@H]21, C8H15NS**

Vibrational wavenumbers, cm⁻¹: 47, 52, 93, 130, 234, 240, 254, 312, 361, 394, 421, 572, 598, 669, 698, 769, 835, 843, 858, 865, 873, 897, 922, 962, 971, 974, 979, 1054, 1071, 1084, 1112, 1129, 1154, 1164, 1184, 1203, 1228, 1257, 1267, 1275, 1287, 1314, 1319, 1324, 1340, 1356, 1358, 1388, 1472, 1476, 1486, 1494, 1511, 1668, 3036, 3038, 3039, 3041, 3050, 3063, 3089, 3092, 3094, 3104, 3107, 3118, 3121, 3508, 3595
Zero-point energy: 585.6 kJ/mol
Entropy at 298.15 K (vibrations below 60 cm^-1 counted as 60): 421.4 J/(mol K)
Rotational constants (GHz): 2.449, 0.620, 0.618

**O/N=C\c1cnc(CNO)nc1, C6H8N4O2**

Vibrational wavenumbers, cm⁻¹: 34, 45, 76, 129, 160, 234, 267, 287, 321, 393, 402, 427, 445, 466, 577, 608, 656, 707, 779, 836, 867, 875, 904, 953, 960, 994, 1000, 1060, 1063, 1142, 1205, 1237, 1269, 1297, 1318, 1350, 1358, 1387, 1396, 1434, 1466, 1483, 1518, 1590, 1631, 1697, 3054, 3142, 3157, 3170, 3250, 3474, 3838, 3841
Zero-point energy: 402.1 kJ/mol
Entropy at 298.15 K (vibrations below 60 cm^-1 counted as 60): 437.7 J/(mol K)
Rotational constants (GHz): 2.334, 0.469, 0.425